A molecule relaxed and distorted, computed positions (pm). Atoms in the order of the SMILES, hydrogens last

COc1ccc(C2=C[C@@H]2c2ccc(F)cc2)cc1

559 zJ higher:
{"atoms": ["C", "O", "C", "C", "C", "C", "C", "C", "C", "C", "C", "C", "C", "F", "C", "C", "C", "C", "H", "H", "H", "H", "H", "H", "H", "H", "H", "H", "H", "H", "H"],
 "positions": [[-56.5, 512.9, -93.5], [-39.1, 462.3, 39.2], [-50.1, 329.3, 55.7], [-24.7, 284.0, 191.2], [-34.9, 165.1, 218.9], [-66.0, 56.4, 120.5], [-64.8, -77.8, 148.2], [-55.9, -176.8, 236.7], [-93.7, -207.6, 86.3], [13.1, -271.2, -9.0], [-44.2, -355.9, -112.4], [61.5, -409.2, -199.2], [178.3, -373.2, -192.2], [272.9, -424.5, -276.0], [230.7, -278.6, -96.5], [141.7, -234.9, -3.6], [-78.3, 111.6, -10.8], [-64.1, 237.8, -40.3], [17.9, 475.0, -161.9], [-151.2, 482.6, -133.4], [-44.3, 618.8, -95.5], [-10.6, 372.7, 263.1], [-14.8, 125.0, 319.9], [-24.9, -220.6, 328.4], [-192.6, -238.7, 69.1], [-144.2, -381.3, -114.6], [22.1, -471.2, -285.1], [342.5, -261.9, -90.7], [181.6, -167.2, 72.0], [-102.8, 33.7, -90.6], [-95.0, 277.7, -148.4]]}

Relaxed:
{"atoms": ["C", "O", "C", "C", "C", "C", "C", "C", "C", "C", "C", "C", "C", "F", "C", "C", "C", "C", "H", "H", "H", "H", "H", "H", "H", "H", "H", "H", "H", "H", "H"],
 "positions": [[-54.3, 514.3, -97.2], [-37.3, 468.5, 35.7], [-47.0, 334.9, 56.5], [-28.0, 292.8, 188.7], [-35.3, 158.7, 220.2], [-62.4, 63.3, 121.0], [-69.3, -77.2, 151.8], [-54.6, -179.6, 230.3], [-92.5, -211.3, 88.0], [6.4, -267.6, -8.5], [-36.3, -354.2, -109.1], [52.9, -407.5, -201.5], [186.3, -372.5, -191.7], [273.7, -423.2, -280.5], [232.7, -286.7, -93.6], [141.9, -234.7, -2.2], [-81.4, 106.5, -9.9], [-73.5, 241.5, -43.2], [21.8, 472.3, -163.1], [-153.4, 488.9, -135.2], [-43.5, 622.1, -93.3], [-7.4, 367.3, 264.1], [-20.4, 126.3, 322.3], [-28.0, -222.1, 325.3], [-195.0, -241.6, 67.2], [-141.2, -380.6, -115.3], [20.7, -474.9, -279.4], [337.7, -261.7, -89.8], [176.6, -167.1, 74.9], [-101.6, 33.2, -86.9], [-88.2, 271.8, -145.7]]}